**Computed conformers of O=S(=O)(Nc1ccccc1)[C@@H]1CO[C@H]2OCOC[C@H]2C1 (isolated molecules, atoms numbered as in the SMILES, hydrogens last, machine-learned potential, ±0.1 kcal/mol)**

{"conformer": "1", "shape": "O1-S2-N4-C5 166°; S2-N4-C5-C6 -133°; O1-S2-C11-C12 71°; S2 on C11 equatorial; O15 on C14 equatorial; C18 on C19 axial; O13 on C14 axial; C20 on C19 equatorial", "energy_above_the_lowest_kcal_per_mol": 0.00}
{"conformer": "2", "shape": "O1-S2-N4-C5 166°; S2-N4-C5-C6 -129°; O1-S2-C11-C12 73°; S2 on C11 equatorial; O15 on C14 equatorial; C18 on C19 axial; O13 on C14 axial; C20 on C19 equatorial", "energy_above_the_lowest_kcal_per_mol": 0.01}
{"conformer": "3", "shape": "O1-S2-N4-C5 -126°; S2-N4-C5-C6 -99°; O1-S2-C11-C12 -175°; S2 on C11 equatorial; O15 on C14 equatorial; C18 on C19 axial; O13 on C14 axial; C20 on C19 equatorial", "energy_above_the_lowest_kcal_per_mol": 3.78}
{"conformer": "4", "shape": "O1-S2-N4-C5 63°; S2-N4-C5-C6 -55°; O1-S2-C11-C12 -172°", "energy_above_the_lowest_kcal_per_mol": 6.21}
{"conformer": "5", "shape": "O1-S2-N4-C5 60°; S2-N4-C5-C6 136°; O1-S2-C11-C12 -164°", "energy_above_the_lowest_kcal_per_mol": 6.91}